# Calculated bond dissociation enthalpies (isolated molecules, 298.15 K, machine-learned potential, ±2 kJ/mol)

## C=CN1CCC(C=O)CC1

bond	radicals formed	bond dissociation enthalpy (kJ/mol)
C-C	C=CN1CC[CH]CC1 + formyl radical ([CH]=O)	346.8
C-H	C=CN1CC[C](C=O)CC1 + hydrogen atom ([H])	363.6
C-H	C=CN1CCC([C]=O)CC1 + hydrogen atom ([H])	373.6
C-H	C=CN1[CH]CC(C=O)CC1 + hydrogen atom ([H])	381.0
C-N	vinyl radical ([CH]=C) + O=CC1CC[N]CC1	407.3
C-H	C=CN1C[CH]C(C=O)CC1 + hydrogen atom ([H])	419.7
C-H	C=[C]N1CCC(C=O)CC1 + hydrogen atom ([H])	448.3
C-H	[CH]=CN1CCC(C=O)CC1 + hydrogen atom ([H])	469.9

## C[Si](C)(C)c1ccnc(-c2ccc(C#N)cc2)n1

bond	radicals formed	bond dissociation enthalpy (kJ/mol)
C-Si	methyl radical ([CH3]) + C[Si](C)c1ccnc(-c2ccc(C#N)cc2)n1	383.6
C-Si	C[Si](C)C + N#Cc1ccc(-c2n[c]ccn2)cc1	406.7
C-H	[CH2][Si](C)(C)c1ccnc(-c2ccc(C#N)cc2)n1 + hydrogen atom ([H])	423.6
C-H	C[Si](C)(C)c1c[c]nc(-c2ccc(C#N)cc2)n1 + hydrogen atom ([H])	441.6
C-H	C[Si](C)(C)c1[c]cnc(-c2ccc(C#N)cc2)n1 + hydrogen atom ([H])	475.7
C-H	C[Si](C)(C)c1ccnc(-c2[c]cc(C#N)cc2)n1 + hydrogen atom ([H])	478.3
C-H	C[Si](C)(C)c1ccnc(-c2c[c]c(C#N)cc2)n1 + hydrogen atom ([H])	478.5
C-C	C[Si](C)(C)c1ccn[c]n1 + N#Cc1cc[c]cc1	493.6
C-C	C[Si](C)(C)c1ccnc(-c2cc[c]cc2)n1 + [C]#N	561.2